Computed vibrations (gas phase, harmonic):

C#C/C=C/[C@H]1C[C@H]1c1ccc(C#N)cc1, C14H11N:

Frequencies (harmonic, cm-1): 24, 32, 76, 96, 117, 135, 155, 197, 257, 292, 341, 353, 408, 410, 468, 483, 524, 547, 559, 589, 615, 656, 658, 667, 749, 797, 838, 843, 855, 860, 879, 928, 977, 979, 984, 993, 1035, 1040, 1071, 1082, 1127, 1129, 1186, 1195, 1202, 1220, 1252, 1280, 1307, 1327, 1334, 1395, 1417, 1435, 1496, 1550, 1605, 1660, 1683, 2158, 2280, 3143, 3151, 3158, 3164, 3174, 3189, 3190, 3209, 3211, 3238, 3463
Zero-point energy: 532.9 kJ/mol
Entropy at 298.15 K (vibrations below 60 cm^-1 counted as 60): 488.2 J/(mol K)
Rotational constants (GHz): 0.855, 0.345, 0.267

CCN1CCC[C@H]2N[C@H]3NCCC[C@]3(NN)OC[C@H]21, C13H27N5O:

Frequencies (harmonic, cm-1): 28, 40, 67, 116, 148, 164, 172, 188, 201, 231, 240, 274, 277, 296, 317, 324, 340, 347, 356, 391, 410, 412, 440, 460, 513, 528, 550, 582, 631, 639, 651, 680, 741, 771, 783, 808, 813, 835, 858, 870, 891, 911, 922, 928, 972, 983, 988, 1005, 1017, 1022, 1037, 1047, 1068, 1089, 1091, 1104, 1118, 1131, 1142, 1154, 1163, 1172, 1186, 1189, 1213, 1220, 1227, 1241, 1247, 1281, 1294, 1302, 1311, 1316, 1330, 1331, 1341, 1349, 1360, 1365, 1372, 1377, 1383, 1387, 1390, 1394, 1403, 1407, 1411, 1422, 1431, 1482, 1485, 1490, 1493, 1496, 1502, 1503, 1505, 1507, 1513, 1514, 1515, 1528, 1684, 2921, 2964, 2980, 3018, 3031, 3035, 3037, 3038, 3043, 3046, 3047, 3048, 3075, 3083, 3094, 3094, 3099, 3101, 3102, 3104, 3122, 3128, 3446, 3478, 3493, 3532, 3558
Zero-point energy: 1105.7 kJ/mol
Entropy at 298.15 K (vibrations below 60 cm^-1 counted as 60): 549.3 J/(mol K)
Rotational constants (GHz): 0.772, 0.240, 0.207

N#C[C@]1(Cc2nccnc2NN)CCCC[C@H]1C(=O)O, C13H17N5O2:

Frequencies (harmonic, cm-1): 31, 56, 61, 74, 100, 119, 127, 130, 140, 157, 187, 212, 238, 259, 283, 310, 318, 360, 374, 404, 411, 454, 488, 500, 519, 544, 577, 585, 600, 615, 642, 660, 690, 736, 764, 803, 825, 834, 848, 859, 867, 912, 912, 937, 950, 976, 992, 995, 1022, 1057, 1084, 1096, 1109, 1127, 1146, 1154, 1167, 1170, 1220, 1234, 1240, 1261, 1282, 1298, 1301, 1321, 1332, 1346, 1351, 1366, 1370, 1390, 1396, 1400, 1430, 1437, 1487, 1491, 1495, 1495, 1501, 1510, 1520, 1594, 1621, 1707, 1806, 2275, 3028, 3034, 3045, 3052, 3065, 3088, 3090, 3091, 3104, 3115, 3128, 3183, 3205, 3463, 3549, 3598, 3770
Zero-point energy: 799.4 kJ/mol
Entropy at 298.15 K (vibrations below 60 cm^-1 counted as 60): 574.5 J/(mol K)
Rotational constants (GHz): 0.569, 0.278, 0.215